# Bond lengths and angles, calculated (isolated molecules, atoms numbered as in the SMILES, hydrogens last)

## NCc1nncc2nnn(CS[C@H]3C[C@H](NN)C[C@@H]4OCC[C@@H]43)c12

{"bond": "N1-C2", "length_angstrom": 1.467}
{"bond": "C2-C3", "length_angstrom": 1.499}
{"bond": "C3:N4", "length_angstrom": 1.320}
{"bond": "N4:N5", "length_angstrom": 1.359}
{"bond": "N5:C6", "length_angstrom": 1.316}
{"bond": "C6:C7", "length_angstrom": 1.402}
{"bond": "C7:N8", "length_angstrom": 1.371}
{"bond": "N8:N9", "length_angstrom": 1.293}
{"bond": "N9:N10", "length_angstrom": 1.357}
{"bond": "N10-C11", "length_angstrom": 1.447}
{"bond": "C11-S12", "length_angstrom": 1.804}
{"bond": "S12-C13", "length_angstrom": 1.835}
{"bond": "C13-C14", "length_angstrom": 1.528}
{"bond": "C14-C15", "length_angstrom": 1.521}
{"bond": "C15-N16", "length_angstrom": 1.458}
{"bond": "N16-N17", "length_angstrom": 1.429}
{"bond": "C15-C18", "length_angstrom": 1.520}
{"bond": "C18-C19", "length_angstrom": 1.523}
{"bond": "C19-O20", "length_angstrom": 1.420}
{"bond": "O20-C21", "length_angstrom": 1.432}
{"bond": "C21-C22", "length_angstrom": 1.537}
{"bond": "C22-C23", "length_angstrom": 1.532}
{"bond": "N10:C24", "length_angstrom": 1.357}
{"bond": "C24:C3", "length_angstrom": 1.412}
{"bond": "C24:C7", "length_angstrom": 1.385}
{"bond": "C23-C13", "length_angstrom": 1.528}
{"bond": "C23-C19", "length_angstrom": 1.529}
{"bond": "N1-H25", "length_angstrom": 1.013}
{"bond": "N1-H26", "length_angstrom": 1.012}
{"bond": "C2-H27", "length_angstrom": 1.092}
{"bond": "C2-H28", "length_angstrom": 1.091}
{"bond": "C6-H29", "length_angstrom": 1.081}
{"bond": "C11-H30", "length_angstrom": 1.088}
{"bond": "C11-H31", "length_angstrom": 1.087}
{"bond": "C13-H32", "length_angstrom": 1.092}
{"bond": "C14-H33", "length_angstrom": 1.092}
{"bond": "C14-H34", "length_angstrom": 1.093}
{"bond": "C15-H35", "length_angstrom": 1.103}
{"bond": "N16-H36", "length_angstrom": 1.014}
{"bond": "N17-H37", "length_angstrom": 1.014}
{"bond": "N17-H38", "length_angstrom": 1.009}
{"bond": "C18-H39", "length_angstrom": 1.093}
{"bond": "C18-H40", "length_angstrom": 1.088}
{"bond": "C19-H41", "length_angstrom": 1.091}
{"bond": "C21-H42", "length_angstrom": 1.088}
{"bond": "C21-H43", "length_angstrom": 1.091}
{"bond": "C22-H44", "length_angstrom": 1.088}
{"bond": "C22-H45", "length_angstrom": 1.090}
{"bond": "C23-H46", "length_angstrom": 1.091}

{"angle": "N1-C2-C3", "value_degrees": 110.0}
{"angle": "C2-C3-N4", "value_degrees": 116.6}
{"angle": "C2-C3-C24", "value_degrees": 124.3}
{"angle": "N4-C3-C24", "value_degrees": 119.0}
{"angle": "C3-N4-N5", "value_degrees": 122.5}
{"angle": "N4-N5-C6", "value_degrees": 120.4}
{"angle": "N5-C6-C7", "value_degrees": 120.9}
{"angle": "C6-C7-N8", "value_degrees": 132.4}
{"angle": "C6-C7-C24", "value_degrees": 118.4}
{"angle": "N8-C7-C24", "value_degrees": 109.3}
{"angle": "C7-N8-N9", "value_degrees": 107.4}
{"angle": "N8-N9-N10", "value_degrees": 109.8}
{"angle": "N9-N10-C11", "value_degrees": 118.8}
{"angle": "N9-N10-C24", "value_degrees": 109.5}

## CN(C)N1C[C@H](c2ccccc2)CC1=O

{"bond": "C1-N2", "length_angstrom": 1.460}
{"bond": "N2-C3", "length_angstrom": 1.461}
{"bond": "N2-N4", "length_angstrom": 1.402}
{"bond": "N4-C5", "length_angstrom": 1.451}
{"bond": "C5-C6", "length_angstrom": 1.537}
{"bond": "C6-C7", "length_angstrom": 1.504}
{"bond": "C7:C8", "length_angstrom": 1.393}
{"bond": "C8:C9", "length_angstrom": 1.392}
{"bond": "C9:C10", "length_angstrom": 1.389}
{"bond": "C10:C11", "length_angstrom": 1.392}
{"bond": "C11:C12", "length_angstrom": 1.389}
{"bond": "C6-C13", "length_angstrom": 1.535}
{"bond": "C13-C14", "length_angstrom": 1.517}
{"bond": "C14=O15", "length_angstrom": 1.216}
{"bond": "C14-N4", "length_angstrom": 1.366}
{"bond": "C12:C7", "length_angstrom": 1.397}
{"bond": "C1-H16", "length_angstrom": 1.088}
{"bond": "C1-H17", "length_angstrom": 1.088}
{"bond": "C1-H18", "length_angstrom": 1.093}
{"bond": "C3-H19", "length_angstrom": 1.088}
{"bond": "C3-H20", "length_angstrom": 1.092}
{"bond": "C3-H21", "length_angstrom": 1.089}
{"bond": "C5-H22", "length_angstrom": 1.094}
{"bond": "C5-H23", "length_angstrom": 1.088}
{"bond": "C6-H24", "length_angstrom": 1.092}
{"bond": "C8-H25", "length_angstrom": 1.083}
{"bond": "C9-H26", "length_angstrom": 1.081}
{"bond": "C10-H27", "length_angstrom": 1.081}
{"bond": "C11-H28", "length_angstrom": 1.081}
{"bond": "C12-H29", "length_angstrom": 1.083}
{"bond": "C13-H30", "length_angstrom": 1.092}
{"bond": "C13-H31", "length_angstrom": 1.087}

{"angle": "C1-N2-C3", "value_degrees": 112.3}
{"angle": "C1-N2-N4", "value_degrees": 110.6}
{"angle": "C3-N2-N4", "value_degrees": 111.4}
{"angle": "N2-N4-C5", "value_degrees": 119.2}
{"angle": "N2-N4-C14", "value_degrees": 124.9}
{"angle": "C5-N4-C14", "value_degrees": 114.1}
{"angle": "N4-C5-C6", "value_degrees": 102.5}
{"angle": "C5-C6-C7", "value_degrees": 114.4}
{"angle": "C5-C6-C13", "value_degrees": 103.0}
{"angle": "C7-C6-C13", "value_degrees": 115.6}
{"angle": "C6-C7-C8", "value_degrees": 120.3}
{"angle": "C6-C7-C12", "value_degrees": 121.2}
{"angle": "C8-C7-C12", "value_degrees": 118.5}
{"angle": "C7-C8-C9", "value_degrees": 120.9}

## Nc1cccc(OC(F)(F)F)c1

{"bond": "N1-C2", "length_angstrom": 1.392}
{"bond": "C2:C3", "length_angstrom": 1.398}
{"bond": "C3:C4", "length_angstrom": 1.384}
{"bond": "C4:C5", "length_angstrom": 1.393}
{"bond": "C5:C6", "length_angstrom": 1.386}
{"bond": "C6-O7", "length_angstrom": 1.393}
{"bond": "O7-C8", "length_angstrom": 1.344}
{"bond": "C8-F9", "length_angstrom": 1.321}
{"bond": "C8-F10", "length_angstrom": 1.334}
{"bond": "C8-F11", "length_angstrom": 1.333}
{"bond": "C6:C12", "length_angstrom": 1.386}
{"bond": "C12:C2", "length_angstrom": 1.392}
{"bond": "N1-H13", "length_angstrom": 1.006}
{"bond": "N1-H14", "length_angstrom": 1.006}
{"bond": "C3-H15", "length_angstrom": 1.081}
{"bond": "C4-H16", "length_angstrom": 1.080}
{"bond": "C5-H17", "length_angstrom": 1.076}
{"bond": "C12-H18", "length_angstrom": 1.081}

{"angle": "N1-C2-C3", "value_degrees": 120.6}
{"angle": "N1-C2-C12", "value_degrees": 120.3}
{"angle": "C3-C2-C12", "value_degrees": 119.0}
{"angle": "C2-C3-C4", "value_degrees": 119.9}
{"angle": "C3-C4-C5", "value_degrees": 121.8}
{"angle": "C4-C5-C6", "value_degrees": 117.3}
{"angle": "C5-C6-O7", "value_degrees": 124.7}
{"angle": "C5-C6-C12", "value_degrees": 122.1}
{"angle": "O7-C6-C12", "value_degrees": 113.1}
{"angle": "C6-O7-C8", "value_degrees": 120.5}
{"angle": "O7-C8-F9", "value_degrees": 107.3}
{"angle": "O7-C8-F10", "value_degrees": 112.8}
{"angle": "O7-C8-F11", "value_degrees": 112.9}
{"angle": "F9-C8-F10", "value_degrees": 108.2}

## C=CCCCCOO

{"bond": "C1=C2", "length_angstrom": 1.332}
{"bond": "C2-C3", "length_angstrom": 1.496}
{"bond": "C3-C4", "length_angstrom": 1.530}
{"bond": "C4-C5", "length_angstrom": 1.527}
{"bond": "C5-C6", "length_angstrom": 1.515}
{"bond": "C6-O7", "length_angstrom": 1.420}
{"bond": "O7-O8", "length_angstrom": 1.451}
{"bond": "C1-H9", "length_angstrom": 1.083}
{"bond": "C1-H10", "length_angstrom": 1.081}
{"bond": "C2-H11", "length_angstrom": 1.086}
{"bond": "C3-H12", "length_angstrom": 1.093}
{"bond": "C3-H13", "length_angstrom": 1.091}
{"bond": "C4-H14", "length_angstrom": 1.090}
{"bond": "C4-H15", "length_angstrom": 1.093}
{"bond": "C5-H16", "length_angstrom": 1.091}
{"bond": "C5-H17", "length_angstrom": 1.092}
{"bond": "C6-H18", "length_angstrom": 1.092}
{"bond": "C6-H19", "length_angstrom": 1.091}
{"bond": "O8-H20", "length_angstrom": 0.963}

{"angle": "C1-C2-C3", "value_degrees": 124.9}
{"angle": "C2-C3-C4", "value_degrees": 112.5}
{"angle": "C3-C4-C5", "value_degrees": 114.0}
{"angle": "C4-C5-C6", "value_degrees": 114.1}
{"angle": "C5-C6-O7", "value_degrees": 106.8}
{"angle": "C6-O7-O8", "value_degrees": 106.0}

## CC(C)(Cl)[C@H]1C[C@H](F)O[C@@](NN)(C(=O)O)[C@H]1F

{"bond": "C1-C2", "length_angstrom": 1.519}
{"bond": "C2-C3", "length_angstrom": 1.521}
{"bond": "C2-Cl4", "length_angstrom": 1.820}
{"bond": "C2-C5", "length_angstrom": 1.538}
{"bond": "C5-C6", "length_angstrom": 1.528}
{"bond": "C6-C7", "length_angstrom": 1.514}
{"bond": "C7-F8", "length_angstrom": 1.378}
{"bond": "C7-O9", "length_angstrom": 1.392}
{"bond": "O9-C10", "length_angstrom": 1.419}
{"bond": "C10-N11", "length_angstrom": 1.441}
{"bond": "N11-N12", "length_angstrom": 1.426}
{"bond": "C10-C13", "length_angstrom": 1.543}
{"bond": "C13=O14", "length_angstrom": 1.201}
{"bond": "C13-O15", "length_angstrom": 1.327}
{"bond": "C10-C16", "length_angstrom": 1.527}
{"bond": "C16-F17", "length_angstrom": 1.393}
{"bond": "C16-C5", "length_angstrom": 1.518}
{"bond": "C1-H18", "length_angstrom": 1.085}
{"bond": "C1-H19", "length_angstrom": 1.091}
{"bond": "C1-H20", "length_angstrom": 1.088}
{"bond": "C3-H21", "length_angstrom": 1.089}
{"bond": "C3-H22", "length_angstrom": 1.088}
{"bond": "C3-H23", "length_angstrom": 1.090}
{"bond": "C5-H24", "length_angstrom": 1.093}
{"bond": "C6-H25", "length_angstrom": 1.090}
{"bond": "C6-H26", "length_angstrom": 1.087}
{"bond": "C7-H27", "length_angstrom": 1.088}
{"bond": "N11-H28", "length_angstrom": 1.014}
{"bond": "N12-H29", "length_angstrom": 1.009}
{"bond": "N12-H30", "length_angstrom": 1.013}
{"bond": "O15-H31", "length_angstrom": 0.968}
{"bond": "C16-H32", "length_angstrom": 1.088}

{"angle": "C1-C2-C3", "value_degrees": 110.7}
{"angle": "C1-C2-Cl4", "value_degrees": 107.2}
{"angle": "C1-C2-C5", "value_degrees": 115.1}
{"angle": "C3-C2-Cl4", "value_degrees": 106.2}
{"angle": "C3-C2-C5", "value_degrees": 110.7}
{"angle": "Cl4-C2-C5", "value_degrees": 106.4}
{"angle": "C2-C5-C6", "value_degrees": 113.7}
{"angle": "C2-C5-C16", "value_degrees": 115.2}
{"angle": "C6-C5-C16", "value_degrees": 107.2}
{"angle": "C5-C6-C7", "value_degrees": 110.6}
{"angle": "C6-C7-F8", "value_degrees": 108.9}
{"angle": "C6-C7-O9", "value_degrees": 114.2}
{"angle": "F8-C7-O9", "value_degrees": 109.8}
{"angle": "C7-O9-C10", "value_degrees": 118.5}

## CC(C)(Cl)[C@H]1C[C@@H](F)O[C@@](NN)(C(=O)O)[C@H]1F

{"bond": "C1-C2", "length_angstrom": 1.519}
{"bond": "C2-C3", "length_angstrom": 1.520}
{"bond": "C2-Cl4", "length_angstrom": 1.822}
{"bond": "C2-C5", "length_angstrom": 1.540}
{"bond": "C5-C6", "length_angstrom": 1.528}
{"bond": "C6-C7", "length_angstrom": 1.505}
{"bond": "C7-F8", "length_angstrom": 1.361}
{"bond": "C7-O9", "length_angstrom": 1.417}
{"bond": "O9-C10", "length_angstrom": 1.411}
{"bond": "C10-N11", "length_angstrom": 1.451}
{"bond": "N11-N12", "length_angstrom": 1.427}
{"bond": "C10-C13", "length_angstrom": 1.542}
{"bond": "C13=O14", "length_angstrom": 1.202}
{"bond": "C13-O15", "length_angstrom": 1.328}
{"bond": "C10-C16", "length_angstrom": 1.533}
{"bond": "C16-F17", "length_angstrom": 1.395}
{"bond": "C16-C5", "length_angstrom": 1.518}
{"bond": "C1-H18", "length_angstrom": 1.087}
{"bond": "C1-H19", "length_angstrom": 1.088}
{"bond": "C1-H20", "length_angstrom": 1.088}
{"bond": "C3-H21", "length_angstrom": 1.090}
{"bond": "C3-H22", "length_angstrom": 1.087}
{"bond": "C3-H23", "length_angstrom": 1.089}
{"bond": "C5-H24", "length_angstrom": 1.093}
{"bond": "C6-H25", "length_angstrom": 1.089}
{"bond": "C6-H26", "length_angstrom": 1.089}
{"bond": "C7-H27", "length_angstrom": 1.090}
{"bond": "N11-H28", "length_angstrom": 1.016}
{"bond": "N12-H29", "length_angstrom": 1.015}
{"bond": "N12-H30", "length_angstrom": 1.009}
{"bond": "O15-H31", "length_angstrom": 0.969}
{"bond": "C16-H32", "length_angstrom": 1.083}

{"angle": "C1-C2-C3", "value_degrees": 110.9}
{"angle": "C1-C2-Cl4", "value_degrees": 106.9}
{"angle": "C1-C2-C5", "value_degrees": 114.7}
{"angle": "C3-C2-Cl4", "value_degrees": 106.6}
{"angle": "C3-C2-C5", "value_degrees": 111.4}
{"angle": "Cl4-C2-C5", "value_degrees": 105.6}
{"angle": "C2-C5-C6", "value_degrees": 114.1}
{"angle": "C2-C5-C16", "value_degrees": 113.8}
{"angle": "C6-C5-C16", "value_degrees": 108.4}
{"angle": "C5-C6-C7", "value_degrees": 109.6}
{"angle": "C6-C7-F8", "value_degrees": 110.3}
{"angle": "C6-C7-O9", "value_degrees": 111.6}
{"angle": "F8-C7-O9", "value_degrees": 104.3}
{"angle": "C7-O9-C10", "value_degrees": 114.7}